**Computed enthalpies of isomers (gas phase, 298.15 K, ±0.8 kcal/mol)**

**C12H22O**

isomer	ΔH relative to the lowest isomer listed (kcal/mol)
C1CCC(OC2CCCCC2)CC1	0.0
CC(C)(C)[C@H]1CCC[C@H]2OC[C@H]2C1	18.5
CC[C@H](OC1CCCC1)C1CCC1	23.7
C=C(CO/C=C/C(C)C)C(C)(C)C	29.7

**C19H19NO4**

isomer	ΔH relative to the lowest isomer listed (kcal/mol)
CC(=O)Nc1c(CO)cccc1C(=O)OC1Cc2ccccc2C1	0.0
C=C(OC)O/N=C/[C@@H]1C[C@H](OC(=O)c2ccc3ccccc3c2)C1	90.9